Electron affinities of radicals (calculated, isolated molecules, 298.15 K, ±2 kJ/mol)

| radical | anion | electron affinity (kJ/mol) |
| --- | --- | --- |
| C=C(C)C=CC[O] | C=C(C)C=CC[O-] | 202 |
| O=C([CH]CO)C=CCC(F)(F)F | O=C(C=CCC(F)(F)F)[CH-]CO | 254 |
| [O]CCC(=O)C=CCC(F)(F)F | O=C(C=CCC(F)(F)F)CC[O-] | 251 |